Bonds broken and formed, computed (isolated molecules, 298.15 K, bond dissociation enthalpies in kJ/mol, from a machine-learned potential, ±2 kJ/mol)

C=CNC(Br)C=C + hydrogen, [H][H] -> C=CCNC=C + hydrogen bromide, Br: ΔH -37 kJ/mol
  broken: C-Br in C=CNC(Br)C=C 218, H-H in hydrogen, [H][H] 435
  formed: C-H in C=CCNC=C 325, Br-H in hydrogen bromide, Br 365

C=CNC(C)C=C + chloromethane, CCl -> C=CC(C)C + C=CNCl: ΔH 90 kJ/mol
  broken: C-N in C=CNC(C)C=C 237, C-Cl in chloromethane, CCl 350
  formed: C-C in C=CC(C)C 309, N-Cl in C=CNCl 188

C=CNC(C=C)C(=C)C + bromine, BrBr -> C=CNC(Br)C=C + C=C(C)Br: ΔH -39 kJ/mol
  broken: C-C in C=CNC(C=C)C(=C)C 318, Br-Br in bromine, BrBr 192
  formed: C-Br in C=CNC(Br)C=C 218, C-Br in C=C(C)Br 331